## Calculated conformers (isolated molecules, atoms numbered as in the SMILES, hydrogens last, from a machine-learned potential, ±0.4 kJ/mol)

### OB(O)OCBr

| conformer | shape | relative energy (kJ/mol) |
| --- | --- | --- |
| 1 | H7-O1-B2-O3 1°; O1-B2-O3-H8 -179°; O1-B2-O4-C5 6°; B2-O4-C5-Br6 88° | 0.0 |
| 2 | H7-O1-B2-O3 -166°; O1-B2-O3-H8 5°; O1-B2-O4-C5 14°; B2-O4-C5-Br6 -71° | 8.4 |
| 3 | H7-O1-B2-O3 0°; O1-B2-O3-H8 2°; O1-B2-O4-C5 -176°; B2-O4-C5-Br6 84° | 17.4 |

### OB(O)OCC(F)(F)F

| conformer | shape | relative energy (kJ/mol) |
| --- | --- | --- |
| 1 | H10-O1-B2-O3 179°; O1-B2-O3-H11 -1°; O1-B2-O4-C5 177°; B2-O4-C5-C6 -106°; O4-C5-C6-F7 180° | 0.0 |
| 2 | H10-O1-B2-O3 164°; O1-B2-O3-H11 -5°; O1-B2-O4-C5 -13°; B2-O4-C5-C6 92°; O4-C5-C6-F7 -65° | 17.4 |
| 3 | H10-O1-B2-O3 0°; O1-B2-O3-H11 2°; O1-B2-O4-C5 -177°; B2-O4-C5-C6 103°; O4-C5-C6-F7 -60° | 18.1 |
| 4 | H10-O1-B2-O3 -164°; O1-B2-O3-H11 -176°; O1-B2-O4-C5 11°; B2-O4-C5-C6 -93°; O4-C5-C6-F7 64° | 18.3 |

### OB(O)OCCCl

| conformer | shape | relative energy (kJ/mol) |
| --- | --- | --- |
| 1 | H8-O1-B2-O3 -1°; O1-B2-O3-H9 180°; O1-B2-O4-C5 -1°; B2-O4-C5-C6 86°; O4-C5-C6-Cl7 176° | 0.0 |
| 2 | H8-O1-B2-O3 -1°; O1-B2-O3-H9 177°; O1-B2-O4-C5 177°; B2-O4-C5-C6 -87°; O4-C5-C6-Cl7 -180° | 18.1 |
| 3 | H8-O1-B2-O3 -1°; O1-B2-O3-H9 -2°; O1-B2-O4-C5 179°; B2-O4-C5-C6 86°; O4-C5-C6-Cl7 177° | 18.2 |
| 4 | H8-O1-B2-O3 2°; O1-B2-O3-H9 2°; O1-B2-O4-C5 -179°; B2-O4-C5-C6 -79°; O4-C5-C6-Cl7 -63° | 22.0 |

### OB(O)OCCc1ccccc1

| conformer | shape | relative energy (kJ/mol) |
| --- | --- | --- |
| 1 | H13-O1-B2-O3 3°; O1-B2-O3-H14 180°; O1-B2-O4-C5 6°; B2-O4-C5-C6 103°; O4-C5-C6-C7 -63° | 0.0 |
| 2 | H13-O1-B2-O3 180°; O1-B2-O3-H14 0°; O1-B2-O4-C5 180°; B2-O4-C5-C6 179°; O4-C5-C6-C7 180° | 2.3 |
| 3 | H13-O1-B2-O3 163°; O1-B2-O3-H14 -5°; O1-B2-O4-C5 -8°; B2-O4-C5-C6 99°; O4-C5-C6-C7 -66° | 8.8 |

### OB(O)OCc1ccc(C(F)(F)F)cc1

| conformer | shape | relative energy (kJ/mol) |
| --- | --- | --- |
| 1 | H16-O1-B2-O3 0°; O1-B2-O3-H17 -180°; O1-B2-O4-C5 3°; B2-O4-C5-C6 83°; O4-C5-C6-C7 63° | 0.0 |
| 2 | H16-O1-B2-O3 0°; O1-B2-O3-H17 -180°; O1-B2-O4-C5 0°; B2-O4-C5-C6 -179°; O4-C5-C6-C7 4° | 0.9 |
| 3 | H16-O1-B2-O3 170°; O1-B2-O3-H17 -3°; O1-B2-O4-C5 -5°; B2-O4-C5-C6 70°; O4-C5-C6-C7 38° | 13.8 |

### OB(O)OCc1ccc(Cl)cc1

| conformer | shape | relative energy (kJ/mol) |
| --- | --- | --- |
| 1 | H13-O1-B2-O3 180°; O1-B2-O3-H14 0°; O1-B2-O4-C5 178°; B2-O4-C5-C6 -87°; O4-C5-C6-C7 -77° | 0.0 |
| 2 | H13-O1-B2-O3 3°; O1-B2-O3-H14 -169°; O1-B2-O4-C5 -172°; B2-O4-C5-C6 -68°; O4-C5-C6-C7 -41° | 13.3 |
| 3 | H13-O1-B2-O3 177°; O1-B2-O3-H14 168°; O1-B2-O4-C5 171°; B2-O4-C5-C6 69°; O4-C5-C6-C7 -140° | 14.2 |
| 4 | H13-O1-B2-O3 0°; O1-B2-O3-H14 0°; O1-B2-O4-C5 -177°; B2-O4-C5-C6 84°; O4-C5-C6-C7 -112° | 18.8 |
| 5 | H13-O1-B2-O3 -1°; O1-B2-O3-H14 0°; O1-B2-O4-C5 0°; B2-O4-C5-C6 -134°; O4-C5-C6-C7 -9° | 20.3 |